Reaction enthalpies from bond strengths, computed (isolated molecules, 298.15 K, bond dissociation enthalpies in kJ/mol, ±2 kJ/mol)

C#Cc1c[nH]c(CN)n1 + BrBr → NCBr + C#Cc1c[nH]c(Br)n1; broken C-C in C#Cc1c[nH]c(CN)n1 436, Br-Br in BrBr 192; formed C-Br in NCBr 285, C-Br in C#Cc1c[nH]c(Br)n1 350; ΔH 628 - 635 = -7 kJ/mol